Conformers of N#COB(O)c1ccnc(N)c1 (calculated, isolated molecules, atoms numbered as in the SMILES, hydrogens last, from a machine-learned potential, ±0.004 eV)

conformer	shape	relative energy (eV)
1	C2-O3-B4-O5 -1°; O3-B4-O5-H13 180°; O3-B4-C6-C7 -179°; N9-C10-N11-H16 -17°	0.000
2	C2-O3-B4-O5 0°; O3-B4-O5-H13 177°; O3-B4-C6-C7 -12°; N9-C10-N11-H16 18°	0.025
3	C2-O3-B4-O5 -174°; O3-B4-O5-H13 -176°; O3-B4-C6-C7 -149°; N9-C10-N11-H16 18°	0.038
4	C2-O3-B4-O5 174°; O3-B4-O5-H13 175°; O3-B4-C6-C7 -35°; N9-C10-N11-H16 -17°	0.090